**Enthalpies of homolysis of OC1=NNCC1, calculated (isolated molecules, 298.15 K, ±1.8 kJ/mol)**

bond  radicals formed     enthalpy of homolysis (kJ/mol)
O-H   [O]C1=NNCC1 + [H]   307.4
N-H   OC1=N[N]CC1 + [H]   348.9
C-H   OC1=NNC[CH]1 + [H]  349.8
C-H   OC1=NN[CH]C1 + [H]  378.8
C-O   [OH] + [C]1=NNCC1   483.4